Enthalpies of homolysis (calculated, gas phase, 298.15 K, from a machine-learned potential, ±2 kJ/mol)

**C#Cc1nc2ccc(S(C)(=O)=O)cc2[nH]1**

| bond | radicals formed | enthalpy of homolysis (kJ/mol) |
| --- | --- | --- |
| C-S | C#Cc1nc2ccc([S](=O)=O)cc2[nH]1 + [CH3] | 300 |
| C-S | C#Cc1nc2cc[c]cc2[nH]1 + C[S](=O)=O | 352 |
| N-H | C#CC1=Nc2ccc(S(C)(=O)=O)cc2[N]1 + [H] | 427 |
| C-H | C#Cc1nc2ccc(S([CH2])(=O)=O)cc2[nH]1 + [H] | 436 |
| C-H | C#Cc1nc2c[c]c(S(C)(=O)=O)cc2[nH]1 + [H] | 480 |
| C-H | C#Cc1nc2[c]cc(S(C)(=O)=O)cc2[nH]1 + [H] | 482 |
| C-H | C#Cc1nc2ccc(S(C)(=O)=O)[c]c2[nH]1 + [H] | 484 |
| C-H | [C]#Cc1nc2ccc(S(C)(=O)=O)cc2[nH]1 + [H] | 551 |
| C-C | [C]#C + CS(=O)(=O)c1ccc2n[c][nH]c2c1 | 594 |

**C#Cc1nc2ccc(S)cc2[nH]1**

| bond | radicals formed | enthalpy of homolysis (kJ/mol) |
| --- | --- | --- |
| S-H | C#Cc1nc2ccc([S])cc2[nH]1 + [H] | 329 |
| C-S | C#Cc1nc2cc[c]cc2[nH]1 + [SH] | 367 |
| N-H | C#CC1=Nc2ccc(S)cc2[N]1 + [H] | 399 |
| C-H | C#Cc1nc2c[c]c(S)cc2[nH]1 + [H] | 474 |
| C-H | C#Cc1nc2ccc(S)[c]c2[nH]1 + [H] | 476 |
| C-H | C#Cc1nc2[c]cc(S)cc2[nH]1 + [H] | 480 |
| C-H | [C]#Cc1nc2ccc(S)cc2[nH]1 + [H] | 537 |
| C-C | [C]#C + Sc1ccc2n[c][nH]c2c1 | 594 |